Conformers, calculated (isolated molecules, atoms numbered as in the SMILES, hydrogens last, ±0.004 eV)

CS(=O)(=O)/C=C/C=C/C=C\B(O)O

| conformer | shape | relative energy (eV) |
| --- | --- | --- |
| 1 | C1-S2-C5-C6 -110°; C5-C6-C7-C8 -179°; C7-C8-C9-C10 -179°; C9-C10-B11-O12 -180°; C10-B11-O12-H23 0° | 0.000 |
| 2 | C1-S2-C5-C6 113°; C5-C6-C7-C8 -179°; C7-C8-C9-C10 178°; C9-C10-B11-O12 142°; C10-B11-O12-H23 178° | 0.071 |

CS(=O)(=O)/C=C/C=C\C=C\B(O)O

| conformer | shape | relative energy (eV) |
| --- | --- | --- |
| 1 | C1-S2-C5-C6 -111°; C5-C6-C7-C8 -179°; C7-C8-C9-C10 179°; C9-C10-B11-O12 178°; C10-B11-O12-H23 0° | 0.000 |
| 2 | C1-S2-C5-C6 -112°; C5-C6-C7-C8 -180°; C7-C8-C9-C10 179°; C9-C10-B11-O12 0°; C10-B11-O12-H23 -180° | 0.090 |
| 3 | C1-S2-C5-C6 -114°; C5-C6-C7-C8 179°; C7-C8-C9-C10 180°; C9-C10-B11-O12 -3°; C10-B11-O12-H23 -2° | 0.123 |

CS(=O)(=O)/C=C/C=C/C=C\Br

| conformer | shape | relative energy (eV) |
| --- | --- | --- |
| 1 | C1-S2-C5-C6 112°; C5-C6-C7-C8 180°; C7-C8-C9-C10 180° | 0.000 |
| 2 | C1-S2-C5-C6 -115°; C5-C6-C7-C8 22°; C7-C8-C9-C10 180° | 0.123 |
| 3 | C1-S2-C5-C6 -111°; C5-C6-C7-C8 -22°; C7-C8-C9-C10 180° | 0.126 |
| 4 | C1-S2-C5-C6 -114°; C5-C6-C7-C8 178°; C7-C8-C9-C10 -27° | 0.162 |
| 5 | C1-S2-C5-C6 -113°; C5-C6-C7-C8 180°; C7-C8-C9-C10 17° | 0.164 |

CS(=O)(=O)/C=C/C=C\C=C\Br

| conformer | shape | relative energy (eV) |
| --- | --- | --- |
| 1 | C1-S2-C5-C6 114°; C5-C6-C7-C8 -178°; C7-C8-C9-C10 -179° | 0.000 |
| 2 | C1-S2-C5-C6 111°; C5-C6-C7-C8 -171°; C7-C8-C9-C10 40° | 0.128 |
| 3 | C1-S2-C5-C6 -112°; C5-C6-C7-C8 -39°; C7-C8-C9-C10 174° | 0.137 |
| 4 | C1-S2-C5-C6 114°; C5-C6-C7-C8 173°; C7-C8-C9-C10 -42° | 0.139 |

CS(=O)(=O)/C=C/C=C\C=C/C=O

| conformer | shape | relative energy (eV) |
| --- | --- | --- |
| 1 | C1-S2-C5-C6 -114°; C5-C6-C7-C8 179°; C7-C8-C9-C10 -180°; C9-C10-C11-O12 180° | 0.000 |
| 2 | C1-S2-C5-C6 114°; C5-C6-C7-C8 -179°; C7-C8-C9-C10 -179°; C9-C10-C11-O12 1° | 0.004 |
| 3 | C1-S2-C5-C6 100°; C5-C6-C7-C8 161°; C7-C8-C9-C10 -47°; C9-C10-C11-O12 164° | 0.082 |

CS(=O)(=O)/C=C/C=C\C=C\C=O

| conformer | shape | relative energy (eV) |
| --- | --- | --- |
| 1 | C1-S2-C5-C6 -113°; C5-C6-C7-C8 -180°; C7-C8-C9-C10 179°; C9-C10-C11-O12 180° | 0.000 |
| 2 | C1-S2-C5-C6 -112°; C5-C6-C7-C8 -180°; C7-C8-C9-C10 -180°; C9-C10-C11-O12 1° | 0.085 |
| 3 | C1-S2-C5-C6 117°; C5-C6-C7-C8 -41°; C7-C8-C9-C10 172°; C9-C10-C11-O12 179° | 0.122 |
| 4 | C1-S2-C5-C6 -115°; C5-C6-C7-C8 -42°; C7-C8-C9-C10 173°; C9-C10-C11-O12 1° | 0.179 |